Molecules relaxed and distorted: calculated positions (Å); atoms in the order of the SMILES, hydrogens last

NC(=O)[C@H]1CCC[C@H]1O[N+](=O)[O-]

122.9 kcal/mol higher:
atom x y z
N1 -0.261 -0.529 2.564
C2 0.678 -0.055 1.409
O3 1.840 0.081 1.356
C4 -0.376 0.583 0.342
C5 0.299 1.687 -0.414
C6 1.217 1.120 -1.463
C7 0.857 -0.278 -1.618
C8 -0.481 -0.283 -0.877
O9 -0.588 -1.773 -0.349
N10 -1.705 -1.968 0.347
O11 -1.912 -3.330 0.615
O12 -2.554 -1.320 0.501
H13 -1.256 -0.367 2.592
H14 0.415 -0.941 3.268
H15 -1.295 0.791 0.774
H16 -0.552 2.367 -0.788
H17 0.936 2.509 0.368
H18 1.193 1.711 -2.375
H19 2.246 1.270 -1.059
H20 1.477 -0.874 -1.121
H21 0.523 -0.521 -2.473
H22 -1.419 -0.228 -1.351

Relaxed:
atom x y z
N1 -0.123 -0.474 2.506
C2 0.552 0.070 1.461
O3 1.767 0.074 1.395
C4 -0.327 0.637 0.362
C5 0.343 1.811 -0.358
C6 1.273 1.191 -1.423
C7 0.838 -0.279 -1.568
C8 -0.463 -0.384 -0.779
O9 -0.561 -1.766 -0.371
N10 -1.758 -2.104 0.259
O11 -1.815 -3.256 0.577
O12 -2.580 -1.227 0.418
H13 -1.123 -0.445 2.561
H14 0.404 -0.911 3.240
H15 -1.302 0.902 0.765
H16 -0.433 2.412 -0.836
H17 0.878 2.452 0.339
H18 1.192 1.729 -2.365
H19 2.307 1.239 -1.097
H20 1.568 -0.937 -1.102
H21 0.700 -0.593 -2.599
H22 -1.336 -0.141 -1.383

CCNC(=O)COC(C)=O

12.3 kcal/mol higher:
atom x y z
C1 -1.091 2.901 -1.207
C2 0.236 2.534 -0.564
N3 0.269 1.159 -0.104
C4 -0.216 0.816 1.106
O5 -0.653 1.614 1.918
C6 -0.175 -0.653 1.465
O7 0.279 -1.427 0.348
C8 0.368 -2.796 0.668
C9 0.856 -3.478 -0.643
O10 0.133 -3.253 1.644
H11 -1.082 3.942 -1.528
H12 -1.287 2.276 -2.078
H13 -1.900 2.768 -0.492
H14 0.418 3.166 0.303
H15 1.059 2.671 -1.263
H16 0.539 0.418 -0.726
H17 0.491 -0.790 2.314
H18 -1.172 -0.971 1.762
H19 1.817 -3.079 -0.963
H20 0.146 -3.323 -1.453
H21 0.946 -4.535 -0.423

Relaxed:
atom x y z
C1 -1.091 2.901 -1.207
C2 0.236 2.534 -0.564
N3 0.269 1.159 -0.104
C4 -0.216 0.816 1.106
O5 -0.653 1.614 1.918
C6 -0.175 -0.653 1.465
O7 0.279 -1.427 0.348
C8 0.388 -2.755 0.582
C9 0.856 -3.478 -0.643
O10 0.133 -3.253 1.644
H11 -1.082 3.942 -1.528
H12 -1.287 2.276 -2.078
H13 -1.900 2.768 -0.492
H14 0.418 3.166 0.303
H15 1.059 2.671 -1.263
H16 0.539 0.418 -0.726
H17 0.491 -0.790 2.314
H18 -1.172 -0.971 1.762
H19 1.817 -3.079 -0.963
H20 0.146 -3.323 -1.453
H21 0.946 -4.535 -0.423